Calculated positions (Å), a relaxed molecule. Atoms in no particular order

| atom | x (Å) | y (Å) | z (Å) |
| --- | --- | --- | --- |
| C1 | 1.28 | 0.87 | -0.40 |
| H2 | -0.18 | -1.39 | -2.70 |
| H3 | 3.27 | 1.26 | -2.34 |
| H4 | -3.18 | -0.60 | 3.76 |
| O5 | 2.71 | 1.26 | 1.56 |
| C6 | -1.05 | 1.18 | 0.48 |
| C7 | 0.15 | -0.80 | 1.10 |
| C8 | -3.29 | -0.93 | 2.72 |
| O9 | 3.63 | 0.66 | -0.39 |
| H10 | 1.05 | -1.40 | 1.09 |
| H11 | -0.57 | -0.13 | -3.90 |
| C12 | 2.58 | 0.97 | 0.41 |
| C13 | -0.22 | -0.31 | -2.89 |
| H14 | -0.90 | -2.18 | 2.36 |
| C15 | -2.12 | -0.47 | 1.90 |
| H16 | 3.80 | -0.42 | -2.12 |
| H17 | -4.22 | -0.52 | 2.34 |
| C18 | 0.11 | 0.41 | 0.41 |
| C19 | 3.18 | 0.37 | -1.72 |
| H20 | -1.10 | 2.12 | -0.04 |
| O21 | 1.08 | 0.26 | -2.80 |
| H22 | 1.09 | 1.88 | -0.79 |
| H23 | 1.61 | -1.06 | -1.31 |
| C24 | 1.71 | 0.00 | -1.58 |
| H25 | -3.04 | 1.35 | 1.25 |
| H26 | -3.36 | -2.02 | 2.73 |
| C27 | -2.15 | 0.74 | 1.21 |
| H28 | -0.91 | 0.14 | -2.18 |
| C29 | -0.95 | -1.23 | 1.83 |

SMILES: CO[C@H]1COC(=O)[C@@H]1c1ccc(C)cc1